## Bonds broken and formed (calculated, gas phase, 298.15 K, bond dissociation enthalpies in kcal/mol, ±0.4 kcal/mol)

NC(=S)CO + chloromethane (CCl) -> COCC(N)=S + hydrogen chloride (Cl)
Broken: O-H in NC(=S)CO 104.1, C-Cl in chloromethane (CCl) 83.6
Formed: O-C in COCC(N)=S 82.9, H-Cl in hydrogen chloride (Cl) 103.0
ΔH = 187.7 - 185.9 = 1.8 kcal/mol